Conformers (calculated, isolated molecules, atoms numbered as in the SMILES, hydrogens last, ±0.1 kcal/mol)

C#CCC(=O)C(=O)CCO:

conformer,shape,relative energy (kcal/mol)
1,C2-C3-C4-O5 0°; C3-C4-C6-O7 -3°; C4-C6-C8-C9 176°; C6-C8-C9-O10 64°; C8-C9-O10-H18 -69°; hydrogen bond O10-H···O7 2.22 Å,0.00
2,C2-C3-C4-O5 115°; C3-C4-C6-O7 -25°; C4-C6-C8-C9 173°; C6-C8-C9-O10 64°; C8-C9-O10-H18 -68°; hydrogen bond O10-H···O7 2.22 Å,0.05
3,C2-C3-C4-O5 -4°; C3-C4-C6-O7 -7°; C4-C6-C8-C9 -88°; C6-C8-C9-O10 51°; C8-C9-O10-H18 54°,1.23
4,C2-C3-C4-O5 -1°; C3-C4-C6-O7 29°; C4-C6-C8-C9 48°; C6-C8-C9-O10 44°; C8-C9-O10-H18 -177°,1.58
5,C2-C3-C4-O5 118°; C3-C4-C6-O7 -36°; C4-C6-C8-C9 81°; C6-C8-C9-O10 -84°; C8-C9-O10-H18 47°; hydrogen bond O10-H···O5 1.94 Å,1.81

CC(C)(C)c1ccc(NS(=O)(=O)c2cnccn2)c2ncnnc12:

conformer,shape,relative energy (kcal/mol)
1,C1-C2-C5-C6 119°; C7-C8-N9-S10 -43°; C8-N9-S10-O11 57°; N9-S10-C13-C14 133°,0.00
2,C1-C2-C5-C6 0°; C7-C8-N9-S10 59°; C8-N9-S10-O11 180°; N9-S10-C13-C14 120°,0.99

FCNCBr:

conformer,shape,relative energy (kcal/mol)
1,F1-C2-N3-C4 75°; C2-N3-C4-Br5 -76°,0.00
2,F1-C2-N3-C4 87°; C2-N3-C4-Br5 70°,0.44

CCOc1cnc2ccccc2n1:

conformer,shape,relative energy (kcal/mol)
1,C1-C2-O3-C4 -179°; C2-O3-C4-C5 -180°,0.00
2,C1-C2-O3-C4 81°; C2-O3-C4-C5 -179°,0.41
3,C1-C2-O3-C4 -179°; C2-O3-C4-C5 -1°,5.64